# Computed heats of reaction (gas phase, 298.15 K, ±0.02 eV)

{"reaction": "C1Cc2n[nH]nc21 + chlorine (ClCl) → ClC1Cc2n[nH]nc21 + hydrogen chloride (Cl)", "type": "chlorination of a saturated carbon", "reaction_enthalpy_ev": -1.205}